## Conformers (computed, isolated molecules, atoms numbered as in the SMILES, hydrogens last, ±0.1 kcal/mol)

### N#C[C@@]1(CO)N[C@@](CO)(C(=O)[C@@H](NN)OC(F)(F)F)[C@H]([N+](=O)[O-])S1

conformer  shape                                                                                                                                                                                            relative energy (kcal/mol)
1          C2-C3-C4-O5 173°; C3-C4-O5-H27 177°; N6-C7-C8-O9 -31°; C7-C8-O9-H31 -70°; N6-C7-C10-O11 170°; hydrogen bond N6-H···O9 2.08 Å; hydrogen bond O9-H···O23 1.91 Å                                    0.00
2          C2-C3-C4-O5 -60°; C3-C4-O5-H27 -77°; N6-C7-C8-O9 -46°; C7-C8-O9-H31 -99°; N6-C7-C10-O11 160°; hydrogen bond N6-H···O9 2.17 Å; hydrogen bond O9-H···O22 2.28 Å                                    0.07
3          C2-C3-C4-O5 -175°; C3-C4-O5-H27 -37°; N6-C7-C8-O9 177°; C7-C8-O9-H31 79°; N6-C7-C10-O11 121°; hydrogen bond N6-H···O15 2.11 Å; hydrogen bond O9-H···O23 2.14 Å; hydrogen bond N13-H···O9 2.19 Å  0.76
4          C2-C3-C4-O5 69°; C3-C4-O5-H27 74°; N6-C7-C8-O9 -48°; C7-C8-O9-H31 -96°; N6-C7-C10-O11 -40°; hydrogen bond O9-H···O23 2.17 Å                                                                      3.60
5          C2-C3-C4-O5 -65°; C3-C4-O5-H27 77°; N6-C7-C8-O9 49°; C7-C8-O9-H31 -32°; N6-C7-C10-O11 71°; hydrogen bond O9-H···N6 2.18 Å                                                                        6.11

### N#C[C@@]1(CO)N[C@@](CO)(C(=O)[C@H](NN)OC(F)(F)F)[C@@H]([N+](=O)[O-])S1

conformer  shape                                                                                                                                                            relative energy (kcal/mol)
1          C2-C3-C4-O5 174°; C3-C4-O5-H27 70°; N6-C7-C8-O9 -175°; C7-C8-O9-H31 -59°; N6-C7-C10-O11 167°; hydrogen bond O9-H···O11 2.24 Å                                    0.00
2          C2-C3-C4-O5 66°; C3-C4-O5-H27 -72°; N6-C7-C8-O9 -172°; C7-C8-O9-H31 -52°; N6-C7-C10-O11 -180°; hydrogen bond O9-H···O11 2.03 Å                                   0.90
3          C2-C3-C4-O5 79°; C3-C4-O5-H27 89°; N6-C7-C8-O9 39°; C7-C8-O9-H31 49°; N6-C7-C10-O11 168°; hydrogen bond O5-H···O9 2.06 Å                                         1.49
4          C2-C3-C4-O5 -64°; C3-C4-O5-H27 75°; N6-C7-C8-O9 -169°; C7-C8-O9-H31 -163°; N6-C7-C10-O11 21°; hydrogen bond N6-H···O11 2.07 Å; hydrogen bond N14-H···O23 2.24 Å  2.59
5          C2-C3-C4-O5 166°; C3-C4-O5-H27 -70°; N6-C7-C8-O9 -82°; C7-C8-O9-H31 65°; N6-C7-C10-O11 -5°; hydrogen bond N6-H···O11 2.08 Å; hydrogen bond O9-H···O5 1.95 Å      2.96

### N#C[C@@]1(CO)N[C@](CO)(C(=O)[C@@H](NN)OC(F)(F)F)[C@@H]([N+](=O)[O-])S1

conformer  shape                                                                                                                                                        relative energy (kcal/mol)
1          C2-C3-C4-O5 175°; C3-C4-O5-H27 -173°; N6-C7-C8-O9 -60°; C7-C8-O9-H31 57°; N6-C7-C10-O11 -34°; hydrogen bond N6-H···O5 2.17 Å                                 0.00
2          C2-C3-C4-O5 174°; C3-C4-O5-H27 66°; N6-C7-C8-O9 179°; C7-C8-O9-H31 -119°; N6-C7-C10-O11 1°; hydrogen bond N6-H···O5 2.25 Å; hydrogen bond N6-H···O11 2.10 Å  0.14
3          C2-C3-C4-O5 65°; C3-C4-O5-H27 80°; N6-C7-C8-O9 -51°; C7-C8-O9-H31 114°; N6-C7-C10-O11 -40°                                                                   4.52
4          C2-C3-C4-O5 -179°; C3-C4-O5-H27 56°; N6-C7-C8-O9 -177°; C7-C8-O9-H31 -165°; N6-C7-C10-O11 -110°; hydrogen bond N14-H···O5 1.99 Å                             4.94

### N#C[C@@]1(COC(F)(F)F)CCC[C@@H]1F

conformer  shape                                                  relative energy (kcal/mol)
1          C2-C3-C4-O5 -60°; C3-C4-O5-C6 178°; C4-O5-C6-F7 -61°   0.00
2          C2-C3-C4-O5 65°; C3-C4-O5-C6 -177°; C4-O5-C6-F7 -178°  0.49
3          C2-C3-C4-O5 177°; C3-C4-O5-C6 178°; C4-O5-C6-F7 180°   2.10

### N#C[C@@]1(CO[C@@H]2[C@@H](C(N)=O)CCCN2C(=O)O)CO[C@H]2CCN[C@H]21

conformer  shape                                                                                                                        relative energy (kcal/mol)
1          C2-C3-C4-O5 -59°; C3-C4-O5-C6 170°; C4-O5-C6-C7 -113°; C6-C7-C8-N9 -112°; C7-C8-N9-H29 20°                                   0.00
2          C2-C3-C4-O5 79°; C3-C4-O5-C6 -67°; C4-O5-C6-C7 -69°; C6-C7-C8-N9 -55°; C7-C8-N9-H29 -174°; hydrogen bond N9-H···N1 2.13 Å    0.62
3          C2-C3-C4-O5 61°; C3-C4-O5-C6 -169°; C4-O5-C6-C7 -176°; C6-C7-C8-N9 -180°; C7-C8-N9-H29 13°                                   1.34
4          C2-C3-C4-O5 -175°; C3-C4-O5-C6 -171°; C4-O5-C6-C7 -169°; C6-C7-C8-N9 21°; C7-C8-N9-H29 -3°; hydrogen bond N9-H···O16 2.02 Å  2.00

### N#C[C@@]1(CO[C@@H]2[C@H](C(N)=O)CCCN2C(=O)O)CO[C@H]2CCN[C@H]21

conformer  shape                                                                                                                        relative energy (kcal/mol)
1          C2-C3-C4-O5 60°; C3-C4-O5-C6 -167°; C4-O5-C6-C7 -164°; C6-C7-C8-N9 -127°; C7-C8-N9-H29 176°                                  0.00
2          C2-C3-C4-O5 -65°; C3-C4-O5-C6 160°; C4-O5-C6-C7 -164°; C6-C7-C8-N9 77°; C7-C8-N9-H29 -12°; hydrogen bond N23-H···O10 2.28 Å  0.72
3          C2-C3-C4-O5 72°; C3-C4-O5-C6 -96°; C4-O5-C6-C7 -131°; C6-C7-C8-N9 -143°; C7-C8-N9-H29 11°                                    1.16
4          C2-C3-C4-O5 -76°; C3-C4-O5-C6 94°; C4-O5-C6-C7 -152°; C6-C7-C8-N9 73°; C7-C8-N9-H29 -8°                                      1.94